Heats of reaction, computed (isolated molecules, 298.15 K, ±3 kJ/mol):

reaction	type	heat of reaction (kJ/mol)	ΔG (kJ/mol)
C1CC2CCC2CCN1 + hydrogen ([H][H]) = CC1CCNCCC1C	opening of the four-membered ring with hydrogen	-131	-98
C1CC2CCC2CCN1 + chlorine (ClCl) = ClC1CNCCC2CCC12 + hydrogen chloride (Cl)	chlorination of a saturated carbon	-134	-131
C1CC2CCC2CCN1 + chlorine (ClCl) = ClC12CCNCCC1CC2 + hydrogen chloride (Cl)	chlorination of a saturated carbon	-143	-140
C1CC2CCC2CCN1 + hydrogen ([H][H]) = C1CCCCNCCC1	opening of the four-membered ring with hydrogen	-106	-70